## Computed tautomers (isolated molecules, 298.15 K, ±0.014 eV)

tautomer A: tautomer B, ΔH (A to B) (eV), ΔG (A to B) (eV)
- O=CC(=O)CF: O=CC(O)=CF, -0.027, 0.010
- O=CCB(O)O: OC=CB(O)O, 0.202, 0.236
- O=CCBr: OC=CBr, 0.229, 0.259
- O=CCC(=O)Br: O=C(Br)C=CO, -0.162, -0.092
- O=CCC(=O)Br: O=CC=C(O)Br, 0.173, 0.258
- O=CCC(=O)C(=O)O: O=C(O)C(=O)C=CO, -0.236, -0.176
- O=CCC(=O)C(=O)O: O=CC=C(O)C(=O)O, -0.157, -0.097
- O=CCC(=O)CF: OC=CC(O)=CF, 0.470, 0.512
- O=CCC(=O)CF: O=C(C=CO)CF, -0.196, -0.150
- O=CCC(=O)CF: O=CCC(O)=CF, 0.398, 0.395
- O=CCC(=O)CF: O=CC=C(O)CF, -0.163, -0.106
- O=CCC(=O)CO: OC=CC(O)=CO, 0.583, 0.601
- O=CCC(=O)CO: O=C(C=CO)CO, -0.209, -0.152
- O=CCC(=O)CO: O=CCC(O)C=O, 0.085, 0.111
- O=CCC(=O)CO: O=CCC(O)=CO, 0.267, 0.303
- O=CCC(=O)Cl: O=CC=C(O)Cl, 0.142, 0.228
- O=CCC(=O)Cl: O=C(Cl)C=CO, -0.170, -0.097
- O=CCC(=O)F: O=C(F)C=CO, -0.168, -0.090
- O=CCC(=O)F: O=CC=C(O)F, 0.716, 0.754
- O=CCC(=O)[N+](=O)[O-]: O=CC=C(O)[N+](=O)[O-], 0.034, 0.095
- O=CCC(=O)[N+](=O)[O-]: O=C(C=CO)[N+](=O)[O-], -0.191, -0.142
- O=CCC(F)(F)F: OC=CC(F)(F)F, 0.289, 0.324
- O=CCC(F)F: OC=CC(F)F, 0.316, 0.326